Conformers of CS(=O)(=O)[C@@H]1C[C@H]1O (calculated, gas phase, atoms numbered as in the SMILES, hydrogens last, ±0.1 kcal/mol)

conformer	shape	energy above the lowest (kcal/mol)
1	C1-S2-C5-C6 -80°; C6-C7-O8-H16 156°	0.00
2	C1-S2-C5-C6 149°; C6-C7-O8-H16 -77°	0.38